Reaction enthalpies from bond strengths (computed, isolated molecules, 298.15 K, bond dissociation enthalpies in kcal/mol, ±0.5 kcal/mol)

C=CC=C(C=O)OC + Br (hydrogen bromide) -> C=CC=C(OC)C(=O)Br + [H][H] (hydrogen): ΔH 6.1 kcal/mol
  broken: C-H in C=CC=C(C=O)OC 90.4, Br-H in Br (hydrogen bromide) 87.2
  formed: C-Br in C=CC=C(OC)C(=O)Br 67.4, H-H in [H][H] (hydrogen) 104.1